Calculated conformers of C1CC[C@H]2C[C@H]3NNC[C@@H]3C[C@H]2CC1 (isolated molecules, atoms numbered as in the SMILES, hydrogens last, from a machine-learned potential, ±0.1 kcal/mol)

conformer	shape	relative energy (kcal/mol)
1	C3 on C4 equatorial; N7 on C6 equatorial; C9 on C10 equatorial; C13 on C12 axial	0.00
2	C3 on C4 equatorial; N7 on C6 equatorial; C9 on C10 equatorial; C13 on C12 axial	1.15
3	C3 on C4 equatorial; N7 on C6 equatorial; C9 on C10 equatorial; C13 on C12 axial	1.59
4	differs in other angles	2.15
5	C3 on C4 equatorial; N7 on C6 equatorial; C9 on C10 equatorial; C13 on C12 axial	3.12